Calculated conformers (isolated molecules, atoms numbered as in the SMILES, hydrogens last, from a machine-learned potential, ±0.1 kcal/mol)

**CC#CCN(C=O)COC(C)=O**

{"conformer": "1", "shape": "C3-C4-N5-C6 -82°; C4-N5-C6-O7 -6°; C4-N5-C8-O9 -62°; N5-C8-O9-C10 -75°; C8-O9-C10-C11 171°", "relative_energy_kcal_per_mol": 0.00}
{"conformer": "2", "shape": "C3-C4-N5-C6 -134°; C4-N5-C6-O7 4°; C4-N5-C8-O9 72°; N5-C8-O9-C10 -179°; C8-O9-C10-C11 179°", "relative_energy_kcal_per_mol": 0.41}
{"conformer": "3", "shape": "C3-C4-N5-C6 -130°; C4-N5-C6-O7 4°; C4-N5-C8-O9 73°; N5-C8-O9-C10 -179°; C8-O9-C10-C11 179°", "relative_energy_kcal_per_mol": 0.41}
{"conformer": "4", "shape": "C3-C4-N5-C6 -80°; C4-N5-C6-O7 172°; C4-N5-C8-O9 -72°; N5-C8-O9-C10 93°; C8-O9-C10-C11 -175°", "relative_energy_kcal_per_mol": 0.82}
{"conformer": "5", "shape": "C3-C4-N5-C6 105°; C4-N5-C6-O7 3°; C4-N5-C8-O9 85°; N5-C8-O9-C10 -171°; C8-O9-C10-C11 179°", "relative_energy_kcal_per_mol": 2.06}

**C=C[C@H]([SiH3])O/C=C/C(=O)O**

{"conformer": "1", "shape": "C1-C2-C3-Si4 -98°; C2-C3-O5-C6 -74°; C3-O5-C6-C7 0°; C6-C7-C8-O9 0°; C7-C8-O10-H20 -180°", "relative_energy_kcal_per_mol": 0.00}
{"conformer": "2", "shape": "C1-C2-C3-Si4 -99°; C2-C3-O5-C6 -74°; C3-O5-C6-C7 0°; C6-C7-C8-O9 -180°; C7-C8-O10-H20 -180°", "relative_energy_kcal_per_mol": 0.32}
{"conformer": "3", "shape": "C1-C2-C3-Si4 -111°; C2-C3-O5-C6 -69°; C3-O5-C6-C7 179°; C6-C7-C8-O9 -1°; C7-C8-O10-H20 180°", "relative_energy_kcal_per_mol": 0.92}
{"conformer": "4", "shape": "C1-C2-C3-Si4 -102°; C2-C3-O5-C6 -158°; C3-O5-C6-C7 0°; C6-C7-C8-O9 0°; C7-C8-O10-H20 -180°", "relative_energy_kcal_per_mol": 1.02}
{"conformer": "5", "shape": "C1-C2-C3-Si4 -110°; C2-C3-O5-C6 -67°; C3-O5-C6-C7 178°; C6-C7-C8-O9 179°; C7-C8-O10-H20 180°", "relative_energy_kcal_per_mol": 1.35}